Isomers, calculated (gas phase, 298.15 K)

**C8H11Cl2NO5 (±0.3 kcal/mol)**

isomer,ΔH relative to the lowest isomer listed (kcal/mol)
COC(=O)[C@@H]1C[C@@H](Cl)[C@@H](Cl)[C@H]([N+](=O)[O-])[C@H]1O,0.0
COC(=O)[C@@H]1C[C@@H](Cl)[C@H](Cl)[C@@H]([N+](=O)[O-])[C@H]1O,1.2
COC(=O)[C@@H]1C[C@H](Cl)[C@@H](Cl)[C@@H]([N+](=O)[O-])[C@H]1O,1.7
COC(=O)[C@@H]1C[C@@H](Cl)[C@@H](Cl)[C@@H]([N+](=O)[O-])[C@H]1O,3.1

**C9H9NO3 (±0.6 kcal/mol)**

isomer,ΔH relative to the lowest isomer listed (kcal/mol)
CC(=O)Oc1ccc(C(C)=O)nc1,0.0
COC(=O)c1cncc(C(C)=O)c1,1.9
CC(=O)O[C@@H](CC#N)c1ccco1,17.0
C[C@@H](C=O)c1ccc([N+](=O)[O-])cc1,69.1

**C10H12O2S (±0.2 kcal/mol)**

isomer,ΔH relative to the lowest isomer listed (kcal/mol)
COc1ccc(/C=C\OCS)cc1,0.0
COc1ccc(/C=C/OCS)cc1,0.7